# Calculated isomers of C7H13NOS (gas phase, 298.15 K, ±0.2 kcal/mol)

{"isomer": "CC(=O)[C@@H]1C[C@@H](CN)CS1", "delta_h_relative_to_the_lowest_isomer_listed_kcal_per_mol": 0.0}
{"isomer": "CC(=O)[C@@H]1C[C@H](CN)CS1", "delta_h_relative_to_the_lowest_isomer_listed_kcal_per_mol": 1.2}